Bond dissociation enthalpies, calculated (isolated molecules, 298.15 K, from a machine-learned potential, ±0.02 eV)

COCNC(=O)O:

bond: radicals formed, bond dissociation enthalpy (eV)
- C-O: [CH3] + [O]CNC(=O)O, 3.677
- C-O: C[O] + [CH2]NC(=O)O, 3.628
- C-N: [CH2]OC + [NH]C(=O)O, 4.236
- C-N: COC[NH] + O=[C]O, 4.443
- C-O: COCN[C]=O + [OH], 4.747
- C-H: [CH2]OCNC(=O)O + [H], 4.202
- C-H: CO[CH]NC(=O)O + [H], 4.151
- N-H: COC[N]C(=O)O + [H], 4.779
- O-H: COCNC([O])=O + [H], 4.787

CN(C)C1CC(=O)N(C(N)=O)C1:

- C-N: [CH3] + C[N]C1CC(=O)N(C(N)=O)C1, 3.448
- C-N: C[N]C + NC(=O)N1C[CH]CC1=O, 3.406
- C-N: CN(C)C1C[N]C(=O)C1 + N[C]=O, 4.502
- C-N: CN(C)C1CC(=O)N([C]=O)C1 + [NH2], 4.575
- C-H: [CH2]N(C)C1CC(=O)N(C(N)=O)C1 + [H], 4.061
- C-H: CN(C)[C]1CC(=O)N(C(N)=O)C1 + [H], 3.947
- C-H: CN(C)C1[CH]C(=O)N(C(N)=O)C1 + [H], 4.176
- N-H: CN(C)C1CC(=O)N(C([NH])=O)C1 + [H], 5.016
- C-H: CN(C)C1[CH]N(C(N)=O)C(=O)C1 + [H], 4.177

c1ccc(Cc2ccc(-c3ccccc3)s2)cc1:

- C-C: [c]1ccccc1 + [CH2]c1ccc(-c2ccccc2)s1, 3.739
- C-C: [CH2]c1ccccc1 + [c]1ccc(-c2ccccc2)s1, 4.152
- C-C: [c]1ccc(Cc2ccccc2)s1 + [c]1ccccc1, 5.344
- C-H: [c]1ccc(Cc2ccc(-c3ccccc3)s2)cc1 + [H], 4.895
- C-H: [c]1cccc(Cc2ccc(-c3ccccc3)s2)c1 + [H], 4.877
- C-H: [c]1ccccc1Cc1ccc(-c2ccccc2)s1 + [H], 4.900
- C-H: [CH](c1ccccc1)c1ccc(-c2ccccc2)s1 + [H], 3.436
- C-H: [c]1cc(-c2ccccc2)sc1Cc1ccccc1 + [H], 4.997
- C-H: [c]1cc(Cc2ccccc2)sc1-c1ccccc1 + [H], 4.980
- C-H: [c]1ccccc1-c1ccc(Cc2ccccc2)s1 + [H], 4.883
- C-H: [c]1cccc(-c2ccc(Cc3ccccc3)s2)c1 + [H], 4.882
- C-H: [c]1ccc(-c2ccc(Cc3ccccc3)s2)cc1 + [H], 4.902